Geometry, computed (isolated molecules, Å, at the energy minimum)

21
C7H11FO2
H -0.3001 2.3983 0.3144
C 2.1033 0.1604 -1.0144
C 0.5907 2.1678 -0.2643
C -2.5379 -1.3402 1.8041
C 0.0794 -0.3822 -0.5895
H 1.2240 -1.6764 -2.0275
H 1.2553 0.5561 0.9661
H 2.1073 0.6772 -1.9711
H 3.1148 0.1119 -0.6212
O -2.0758 0.6552 0.5387
C 1.0082 0.7351 -0.0822
H -2.8453 -2.2559 1.3038
H 1.6254 -1.8570 -0.3037
H -0.5652 -0.0315 -1.3931
F 0.2865 2.3948 -1.6046
C -1.7784 -0.4709 0.8473
H 1.4012 2.8476 0.0005
H -3.4053 -0.8021 2.1687
O -0.6963 -1.1091 0.3680
H -1.8930 -1.6188 2.6348
C 1.3013 -1.1603 -1.0748
SMILES: CC(=O)O[C@@H]1CC[C@H]1CF

22
C8H9BFNO2
H -4.3213 -0.0787 -0.4513
C -2.3529 0.6545 -0.9473
H 2.7454 0.0107 -1.6178
C -0.0585 -0.0890 0.3436
N 4.1220 -0.8201 0.4899
O 4.5913 -1.1997 1.5517
H -4.0333 1.6049 0.0187
H -0.0472 -0.6820 2.4079
F -4.4359 1.2826 -1.9185
B -1.5887 0.1659 0.3283
H 2.4084 -1.1100 2.4883
C 1.9236 -0.7718 1.5867
H -1.9049 1.5902 -1.3000
C 2.1145 -0.1325 -0.7550
O 4.7633 -0.6344 -0.5330
H -2.1820 -0.0279 1.3494
H -2.1894 -0.0631 -1.7593
C 0.5579 -0.5287 1.5246
C -3.8328 0.8509 -0.7419
H 0.3002 0.4419 -1.7143
C 2.6720 -0.5669 0.4392
C 0.7483 0.1030 -0.7899
SMILES: O=[N+]([O-])c1ccc(BCCF)cc1

23
C10H9BrN2O
N 1.5561 0.4211 0.7643
Br 3.7425 1.3669 2.2409
C 0.7636 -1.2842 -3.5083
C -2.0480 -0.2349 0.1653
H -0.1364 -1.8680 -3.6866
H 0.8985 -0.5687 -4.3153
H 1.6248 -1.9488 -3.5056
O 1.6513 0.2390 -1.9112
H 2.0755 0.4079 -0.1049
H -1.0318 -1.3795 -1.8117
H 0.9150 1.6027 3.7671
N -0.3309 -0.7805 -1.4122
C 0.7455 -0.5269 -2.2040
C -1.6355 0.7078 2.3572
H -2.7568 -0.6179 -0.5583
C 1.9443 0.9909 1.9464
C -2.5105 0.2148 1.4089
C 0.8790 1.1981 2.7718
H -1.9916 1.0439 3.3205
C -0.2730 0.7607 2.0414
C -0.7003 -0.2125 -0.1692
H -3.5691 0.1684 1.6199
C 0.1881 0.2997 0.7836
SMILES: CC(=O)Nc1cccc2cc(Br)[nH]c12

22
C6H13NO2
H -0.1095 1.2127 1.5536
H 1.8751 0.6971 -0.7193
H -0.4789 -0.4913 -2.3722
C -0.4295 -0.7057 -1.3045
H 0.4202 -1.3698 -1.1391
H -1.2841 -0.0753 1.2888
O 1.9511 -0.4956 1.4519
C -1.4827 1.4969 -0.8062
C -0.2964 0.2918 0.9998
H -0.5583 -2.2937 1.3920
H -2.4223 1.0044 -0.5510
H 2.0529 -2.3781 1.8663
H -1.5118 1.7536 -1.8655
C -0.2884 0.5922 -0.5122
O 1.2388 -2.9010 2.0011
C 0.7455 -0.7061 1.4203
H -1.3436 -1.2375 -1.0308
H -1.4185 2.4243 -0.2359
H 1.1082 2.2419 -0.3647
N 0.2673 -1.9149 1.8267
C 0.9974 1.3081 -0.9175
H 0.9676 1.5460 -1.9816
SMILES: CC(C)(C)CC(=O)NO

20
C5H9NO5
O 3.1671 0.7989 1.1196
H -0.7439 0.8799 -2.1489
C -1.5317 0.6234 -1.4391
H -1.4736 -1.1367 -0.2758
H 1.1360 0.4569 2.6551
H -3.8225 0.1631 -3.5911
H -1.9197 1.5651 -1.0480
C 1.3695 -0.4967 2.1837
H 1.2900 -1.2966 2.9146
C -2.6366 -0.0836 -2.1737
C 2.7667 -0.4647 1.5917
C 0.0033 0.1373 0.3583
N -1.0490 -0.2329 -0.3943
O -3.1223 0.6743 -3.1658
H 3.4719 -0.7401 2.3759
O 0.5668 1.2118 0.2484
H 2.8261 -1.2299 0.8093
O 0.3385 -0.8243 1.2284
O -3.0420 -1.1856 -1.9128
H 2.4054 1.1807 0.6643
SMILES: O=C(O)CNC(=O)OCCO